Bond lengths and angles (calculated, isolated molecules, atoms numbered as in the SMILES, hydrogens last)

N#CC[C@H]1C(=O)NC(=O)[C@@H]1C1CCC1

bond,length (Å)
N1#C2,1.156
C2-C3,1.461
C3-C4,1.532
C4-C5,1.523
C5=O6,1.205
C5-N7,1.378
N7-C8,1.390
C8=O9,1.203
C8-C10,1.520
C10-C11,1.521
C11-C12,1.543
C12-C13,1.544
C13-C14,1.545
C10-C4,1.536
C14-C11,1.546

angle,value (degrees)
N1-C2-C3,178.0
C2-C3-C4,111.4
C3-C4-C5,108.1
C3-C4-C10,115.2
C5-C4-C10,105.4
C4-C5-O6,126.7
C4-C5-N7,107.5
O6-C5-N7,125.8
C5-N7-C8,114.5
N7-C8-O9,124.6
N7-C8-C10,107.6
O9-C8-C10,127.7
C8-C10-C11,109.7
C8-C10-C4,104.7

N#CC[C@H]1C(=O)NC(=O)[C@H]1[C@@H]1CO1

bond,length (Å)
N1#C2,1.156
C2-C3,1.464
C3-C4,1.535
C4-C5,1.524
C5=O6,1.203
C5-N7,1.381
N7-C8,1.385
C8=O9,1.202
C8-C10,1.523
C10-C11,1.503
C11-C12,1.458
C12-O13,1.434
C10-C4,1.541
O13-C11,1.431

angle,value (degrees)
N1-C2-C3,177.1
C2-C3-C4,112.0
C3-C4-C5,109.2
C3-C4-C10,116.4
C5-C4-C10,104.6
C4-C5-O6,126.6
C4-C5-N7,107.6
O6-C5-N7,125.8
C5-N7-C8,114.7
N7-C8-O9,125.5
N7-C8-C10,107.2
O9-C8-C10,127.2
C8-C10-C11,112.2
C8-C10-C4,104.8

N#CC[C@H]1C(=O)NC(=O)[C@@H]1[C@H]1CO1

bond,length (Å)
N1#C2,1.156
C2-C3,1.461
C3-C4,1.530
C4-C5,1.523
C5=O6,1.204
C5-N7,1.380
N7-C8,1.384
C8=O9,1.202
C8-C10,1.526
C10-C11,1.511
C11-C12,1.457
C12-O13,1.437
C10-C4,1.531
O13-C11,1.425

angle,value (degrees)
N1-C2-C3,177.5
C2-C3-C4,111.5
C3-C4-C5,108.7
C3-C4-C10,115.8
C5-C4-C10,105.2
C4-C5-O6,126.6
C4-C5-N7,107.7
O6-C5-N7,125.7
C5-N7-C8,114.5
N7-C8-O9,125.5
N7-C8-C10,107.6
O9-C8-C10,126.9
C8-C10-C11,108.8
C8-C10-C4,104.9

N#CC[C@H]1C(=O)NC(=O)[C@H]1C=O

bond,length (Å)
N1#C2,1.156
C2-C3,1.463
C3-C4,1.537
C4-C5,1.528
C5=O6,1.202
C5-N7,1.381
N7-C8,1.383
C8=O9,1.202
C8-C10,1.520
C10-C11,1.517
C11=O12,1.205
C10-C4,1.537

angle,value (degrees)
N1-C2-C3,175.3
C2-C3-C4,110.5
C3-C4-C5,108.0
C3-C4-C10,115.9
C5-C4-C10,103.7
C4-C5-O6,126.3
C4-C5-N7,107.9
O6-C5-N7,125.8
C5-N7-C8,114.5
N7-C8-O9,126.1
N7-C8-C10,107.0
O9-C8-C10,126.9
C8-C10-C11,112.7
C8-C10-C4,105.4

N#CC[C@H]1C(=O)NC(=O)[C@@H]1C=O

bond,length (Å)
N1#C2,1.156
C2-C3,1.463
C3-C4,1.527
C4-C5,1.522
C5=O6,1.202
C5-N7,1.385
N7-C8,1.382
C8=O9,1.202
C8-C10,1.525
C10-C11,1.513
C11=O12,1.205
C10-C4,1.523

angle,value (degrees)
N1-C2-C3,176.2
C2-C3-C4,111.2
C3-C4-C5,111.9
C3-C4-C10,116.8
C5-C4-C10,104.4
C4-C5-O6,126.9
C4-C5-N7,107.4
O6-C5-N7,125.7
C5-N7-C8,114.5
N7-C8-O9,126.1
N7-C8-C10,106.8
O9-C8-C10,127.0
C8-C10-C11,111.3
C8-C10-C4,105.3

N#CC[C@H]1C(=O)NC(=O)[C@H]1F

bond,length (Å)
N1#C2,1.156
C2-C3,1.462
C3-C4,1.523
C4-C5,1.524
C5=O6,1.201
C5-N7,1.385
N7-C8,1.385
C8=O9,1.199
C8-C10,1.534
C10-F11,1.383
C10-C4,1.524

angle,value (degrees)
N1-C2-C3,177.8
C2-C3-C4,110.9
C3-C4-C5,112.1
C3-C4-C10,116.1
C5-C4-C10,104.0
C4-C5-O6,127.2
C4-C5-N7,106.8
O6-C5-N7,125.9
C5-N7-C8,114.4
N7-C8-O9,126.4
N7-C8-C10,106.3
O9-C8-C10,127.3
C8-C10-F11,106.3
C8-C10-C4,104.2